Electron affinities of radicals (calculated, gas phase, 298.15 K, from a machine-learned potential, ±1.8 kJ/mol):

radical,anion,electron affinity (kJ/mol)
O=C[C]1NC1[SiH3],O=C[C-]1NC1[SiH3],171
O=CC1[N]C1[SiH3],O=CC1[N-]C1[SiH3],190